Relaxed molecules, calculated positions (Å). Atoms in the order of the SMILES, hydrogens last

# CC(=O)/C=C\P(C)(C)=O

C4=C5 Z: C2 and P6 on the same side

{"atoms": ["C", "C", "O", "C", "C", "P", "C", "C", "O", "H", "H", "H", "H", "H", "H", "H", "H", "H", "H", "H"],
 "positions": [[0.299, -1.327, 2.873], [0.118, -0.763, 1.491], [-0.628, -1.276, 0.679], [0.907, 0.459, 1.183], [0.894, 1.144, 0.029], [0.01, 0.958, -1.553], [-1.748, 0.958, -1.189], [0.409, -0.668, -2.203], [0.428, 2.064, -2.438], [0.015, -0.579, 3.615], [1.35, -1.563, 3.04], [-0.308, -2.218, 2.992], [1.547, 0.814, 1.984], [1.533, 2.02, -0.028], [-2.024, 0.139, -0.532], [-2.275, 0.869, -2.139], [-2.008, 1.914, -0.738], [0.095, -1.46, -1.53], [1.483, -0.716, -2.373], [-0.097, -0.768, -3.162]]}

# C[C@@H]1CC[C@@H](Cc2ccccc2)C1

C5 [C@@H]: H22, C6, C13 clockwise seen from C4

{"atoms": ["C", "C", "C", "C", "C", "C", "C", "C", "C", "C", "C", "C", "C", "H", "H", "H", "H", "H", "H", "H", "H", "H", "H", "H", "H", "H", "H", "H", "H", "H", "H"],
 "positions": [[0.67, -2.474, -3.389], [0.012, -2.069, -2.081], [-0.908, -0.849, -2.196], [-0.982, -0.325, -0.768], [0.475, -0.402, -0.304], [0.665, -0.377, 1.211], [0.196, 0.91, 1.831], [0.992, 2.053, 1.76], [0.555, 3.263, 2.285], [-0.694, 3.349, 2.893], [-1.496, 2.217, 2.971], [-1.053, 1.008, 2.444], [1.017, -1.685, -0.97], [-0.073, -2.721, -4.148], [1.313, -3.344, -3.254], [1.286, -1.659, -3.771], [-0.594, -2.906, -1.723], [-1.879, -1.094, -2.628], [-0.44, -0.096, -2.838], [-1.402, 0.677, -0.682], [-1.597, -0.996, -0.159], [1.0, 0.46, -0.724], [0.122, -1.22, 1.646], [1.723, -0.527, 1.439], [1.967, 1.992, 1.291], [1.189, 4.137, 2.224], [-1.034, 4.287, 3.307], [-2.466, 2.272, 3.446], [-1.682, 0.129, 2.509], [1.108, -2.489, -0.236], [2.013, -1.52, -1.383]]}

# C=C(CO/C=C\c1ccc([N+](=O)[O-])cc1)[N+](=O)[O-]

C5=C6 Z: O4 and C7 on the same side

{"atoms": ["C", "C", "C", "O", "C", "C", "C", "C", "C", "C", "N", "O", "O", "C", "C", "N", "O", "O", "H", "H", "H", "H", "H", "H", "H", "H", "H", "H"],
 "positions": [[-1.379, -2.087, 1.736], [-0.668, -3.109, 1.279], [0.426, -3.063, 0.251], [0.67, -1.726, -0.147], [1.473, -1.025, 0.693], [1.582, 0.31, 0.679], [0.876, 1.284, -0.148], [-0.005, 0.938, -1.184], [-0.65, 1.919, -1.922], [-0.411, 3.251, -1.626], [-1.092, 4.288, -2.406], [-1.86, 3.923, -3.286], [-0.854, 5.454, -2.129], [0.458, 3.634, -0.615], [1.093, 2.645, 0.116], [-0.948, -4.457, 1.79], [-0.288, -5.36, 1.286], [-1.792, -4.603, 2.657], [-2.146, -2.248, 2.476], [-1.188, -1.093, 1.361], [0.136, -3.612, -0.64], [1.335, -3.523, 0.645], [2.056, -1.621, 1.386], [2.291, 0.713, 1.39], [-0.178, -0.1, -1.417], [-1.329, 1.665, -2.721], [0.621, 4.681, -0.417], [1.772, 2.925, 0.909]]}

# N[C@@H](O)/C=C\[C@@H]1CO1

C2 [C@@H]: H11, O3, C4 clockwise seen from N1
C4=C5 Z: C2 and C6 on the same side

{"atoms": ["N", "C", "O", "C", "C", "C", "C", "O", "H", "H", "H", "H", "H", "H", "H", "H", "H"],
 "positions": [[-2.27, -1.605, -0.303], [-1.241, -0.688, 0.086], [-0.984, -0.797, 1.486], [0.004, -0.983, -0.711], [0.972, -0.108, -0.989], [1.012, 1.3, -0.529], [1.841, 1.69, 0.614], [0.416, 1.606, 0.741], [-1.991, -2.546, -0.055], [-3.114, -1.401, 0.215], [-1.591, 0.324, -0.13], [-0.422, -0.045, 1.705], [0.1, -1.999, -1.077], [1.817, -0.422, -1.59], [0.825, 2.063, -1.278], [2.386, 0.919, 1.145], [2.239, 2.694, 0.672]]}

# O=C(O)N(c1cccs1)C(F)F

{"atoms": ["O", "C", "O", "N", "C", "C", "C", "C", "S", "C", "F", "F", "H", "H", "H", "H", "H"],
 "positions": [[-3.085, 0.9, -0.225], [-2.012, 0.437, -0.519], [-1.779, -0.278, -1.627], [-0.865, 0.575, 0.235], [0.37, -0.015, -0.119], [0.862, -1.21, 0.321], [2.148, -1.483, -0.212], [2.593, -0.488, -1.039], [1.469, 0.79, -1.17], [-0.96, 1.293, 1.457], [-0.04, 2.28, 1.487], [-0.676, 0.481, 2.502], [-2.625, -0.318, -2.088], [0.32, -1.852, 0.997], [2.716, -2.373, 0.004], [3.526, -0.441, -1.574], [-1.958, 1.701, 1.567]]}

# O=C(O)C[C@@H](B(O)O)c1ccccc1

C5 [C@@H]: H18, B6, C9 clockwise seen from C4

{"atoms": ["O", "C", "O", "C", "C", "B", "O", "O", "C", "C", "C", "C", "C", "C", "H", "H", "H", "H", "H", "H", "H", "H", "H", "H", "H"],
 "positions": [[1.61, -1.156, -2.937], [1.684, -0.763, -1.803], [2.129, 0.475, -1.498], [1.331, -1.563, -0.577], [0.733, -0.767, 0.587], [1.76, 0.326, 1.131], [3.016, -0.112, 1.426], [1.439, 1.621, 1.4], [-0.654, -0.221, 0.335], [-1.249, -0.181, -0.926], [-2.52, 0.36, -1.102], [-3.226, 0.868, -0.021], [-2.652, 0.826, 1.246], [-1.384, 0.286, 1.419], [2.346, 0.903, -2.335], [0.674, -2.367, -0.905], [2.265, -2.017, -0.24], [0.647, -1.48, 1.415], [3.57, 0.597, 1.762], [0.536, 1.833, 1.152], [-0.737, -0.581, -1.79], [-2.957, 0.376, -2.091], [-4.213, 1.285, -0.16], [-3.195, 1.204, 2.102], [-0.954, 0.246, 2.411]]}